Computed geometry (gas phase, Å, at the energy minimum):

19
C7H8F3N
C -0.87 -0.46 -0.42
C 0.84 0.96 0.65
H -2.20 -0.35 1.32
H 0.15 -0.49 2.10
H -0.74 -1.52 -0.20
F 2.74 -0.31 -1.23
F 1.74 -1.70 0.07
H 0.70 2.02 0.47
H 0.50 0.85 -1.52
C -0.18 0.46 1.67
C -1.43 0.24 0.83
C 1.56 -0.86 -0.96
F 1.21 -1.61 -2.02
H -0.33 1.16 2.48
H -1.87 1.20 0.54
H 1.87 0.81 0.96
N -2.45 -0.23 -2.49
C -1.75 -0.35 -1.58
C 0.52 0.19 -0.65

Structure: N#C[C@@H]1CCC[C@H]1C(F)(F)F

25
C9H14F2
H -0.40 2.22 1.26
H 2.99 1.26 0.38
H 2.14 -0.65 -0.61
H 2.09 0.79 1.82
H -3.12 -1.10 -0.96
H 1.76 1.72 -1.80
C 0.86 0.98 0.04
H 0.00 1.61 -1.86
C -2.06 -0.97 -1.10
H -1.74 -0.32 -1.90
C 2.05 1.39 0.91
H -1.31 1.13 0.22
C 0.29 -1.51 -0.49
F -1.18 -3.77 0.56
H 1.96 2.44 1.19
C 0.85 1.86 -1.22
C -0.42 1.21 0.84
H 0.77 2.91 -0.94
H 0.76 -2.46 -0.74
C 1.10 -0.45 -0.38
C -1.68 -2.52 0.74
F -1.26 -2.11 1.97
H -0.50 0.50 1.66
C -1.17 -1.59 -0.32
H -2.77 -2.59 0.76

Structure: C=C(/C=C\C(C)(C)C)C(F)F

48
C16H26BClNO2P
H 1.35 -0.34 2.16
C -1.92 -0.90 -0.08
C 1.61 -0.82 -2.63
H -1.31 -1.81 -0.05
H 0.11 3.66 -1.90
C 0.47 -0.54 1.55
H 2.34 2.47 -1.47
H 2.52 0.72 0.04
Cl -1.70 1.41 -2.21
C -2.61 -1.32 2.18
H -1.97 -2.20 2.21
H -3.70 -0.37 0.75
C 0.54 -0.05 0.08
C -0.76 0.36 1.78
H 2.42 -0.10 -2.52
H 3.38 -1.17 -0.36
C -1.87 -0.10 2.72
H 1.43 -4.04 -1.32
C -4.06 2.12 0.46
C 2.63 -1.96 -0.30
B 3.18 -3.29 -0.96
H 1.43 1.73 0.93
C 1.36 2.07 -1.19
H 0.22 -1.60 1.63
H -3.48 -1.53 2.80
H 2.47 -2.17 0.76
H -1.54 3.74 -0.25
H -1.43 -0.32 3.70
C -2.96 1.83 0.07
H 1.97 -1.67 -3.21
C -1.01 0.32 0.24
H 4.73 -4.32 -1.46
C 1.51 1.14 0.01
H 0.79 -0.36 -3.18
H 0.95 4.03 -0.41
C 0.42 3.24 -0.94
H -0.42 1.34 2.08
H -2.58 0.71 2.86
P 1.01 -1.49 -1.03
H 1.00 1.51 -2.05
N -3.04 -1.14 0.81
H -5.04 2.34 0.80
C -1.58 1.61 -0.39
C -0.83 2.93 -0.11
H -2.28 -0.83 -1.10
H -0.59 2.92 0.95
O 4.52 -3.47 -1.07
O 2.35 -4.28 -1.40

Structure: C#C[C@@]1(Cl)CCCC[C@@]2([P@@](C)CB(O)O)C[C@@H]3CCNC[C@@]321

48
C16H26BClNO2P
H -0.84 1.40 1.95
H -1.18 -3.00 1.06
C -0.96 -0.10 -1.60
C -3.26 -0.60 -0.39
H -1.40 0.87 -1.84
C 2.81 1.52 -0.24
H -0.77 -0.64 -2.53
H -3.11 1.79 1.86
C 0.25 0.01 -0.63
C -2.04 -1.15 3.82
H 1.96 3.95 0.21
H 3.36 0.81 -0.85
H -1.22 1.86 0.30
O 2.90 4.09 0.08
H 0.34 1.91 -3.08
O 4.87 2.98 -0.51
C 1.30 1.83 -2.56
H 2.81 1.15 0.79
C -0.79 -0.24 0.55
H -1.59 -1.91 -0.63
H 2.15 -0.93 -0.23
C -1.32 -1.08 2.86
C 0.94 -2.54 -0.89
C 1.31 -1.06 -0.92
B 3.54 2.92 -0.22
H -0.08 -3.14 2.40
H -2.70 -1.17 4.65
H 1.70 -0.83 -1.92
Cl 1.20 -0.51 2.39
H 0.00 -2.74 -1.42
C -1.38 1.09 1.06
C -0.22 -2.65 1.43
H -3.33 1.55 -0.61
C 0.91 -3.11 0.52
H -3.73 -0.76 -1.36
H 1.86 1.00 -2.98
H -4.63 0.87 0.37
H -3.67 -1.33 0.31
H 5.21 3.87 -0.44
H 0.84 -4.20 0.47
H 1.85 2.75 -2.76
C -0.39 -1.15 1.73
H 1.71 -3.08 -1.44
C -3.57 0.78 0.14
C -1.76 -0.84 -0.52
H 1.87 -2.89 1.00
P 1.05 1.71 -0.74
N -2.80 0.96 1.36

Structure: C#C[C@@]1(Cl)CCCC[C@@]2([P@](C)CB(O)O)C[C@@H]3CCNC[C@@]321

21
C7H9NO3S
H -2.82 1.37 1.86
S -2.16 -0.08 -0.41
H 0.09 0.43 -2.03
O -2.46 -0.19 -1.79
C -0.47 -0.44 -0.15
H -1.08 1.68 1.60
H 2.38 0.24 -2.81
C 0.44 -0.06 -1.13
C 1.28 -1.35 1.19
H -2.28 2.95 1.24
H 1.62 -1.86 2.08
C 2.21 -0.97 0.23
N 2.74 0.10 -1.88
C -0.07 -1.09 1.01
O -2.23 1.48 -0.13
O -2.93 -0.76 0.58
H -0.81 -1.39 1.74
C -2.09 1.89 1.25
C 1.80 -0.33 -0.94
H 3.60 -0.43 -1.89
H 3.26 -1.18 0.38

Structure: COS(=O)(=O)c1cccc(N)c1